# Tautomeric equilibria, computed (isolated molecules, 298.15 K, from a machine-learned potential, ±2 kJ/mol)

tautomer A: tautomer B, ΔH (A to B) (kJ/mol), ΔG (A to B) (kJ/mol)
- CC(=O)Oc1cc(C(F)(F)F)c(C(F)(F)F)o1: C=C(O)Oc1cc(C(F)(F)F)c(C(F)(F)F)o1, 111.4, 112.8
- Sc1cccc(Cc2ccccc2)n1: SC1=NC(=Cc2ccccc2)C=CC1, 86.2, 85.2
- Sc1cccc(Cc2ccccc2)n1: SC1=CC=CC(=Cc2ccccc2)N1, 81.8, 80.1
- Sc1cccc(Cc2ccccc2)n1: S=C1CC=CC(=Cc2ccccc2)N1, 53.6, 53.6
- Sc1cccc(Cc2ccccc2)n1: S=C1CC=CC(Cc2ccccc2)=N1, 106.9, 106.5
- CS(=O)(=O)C1CCN(CO)C(=O)C1: CS(=O)(=O)C1C=C(O)N(CO)CC1, 88.6, 88.3
- C#CCC(O)C(O)C(N)=O: C#CCC(O)=C(O)C(N)O, 111.8, 112.2
- C#CCC(O)C(O)C(N)=O: C#CC=C(O)C(O)C(N)O, 96.3, 94.6
- C#CCC(O)C(O)C(N)=O: C#CCC(O)C(O)=C(N)O, 112.0, 112.3
- C#CCC(O)C(O)C(N)=O: C#CCC(O)C(=O)C(N)O, 75.2, 73.5
- Nc1ccncc1Cl: N=c1cc[nH]cc1Cl, 69.7, 69.2
- Cc1ccnnc1Cc1ncncn1: Cc1ccnnc1C=C1N=CN=CN1, 10.9, 14.0
- Cc1ccnnc1Cc1ncncn1: Cc1ccnnc1C=C1N=CNC=N1, 71.1, 69.4
- Cc1ccnnc1Cc1ncncn1: CC1=CC=NNC1=Cc1ncncn1, -9.3, -6.1
- CC(=O)NCC(=O)B(O)O: CC(O)=NC=C(O)B(O)O, 40.3, 38.2
- CC(=O)NCC(=O)B(O)O: CC(=O)NC=C(O)B(O)O, -1.0, -4.9
- CC(=O)NCC(=O)B(O)O: CC(O)=NCC(=O)B(O)O, 56.4, 56.4
- CC(=O)NCC(=O)B(O)O: C=C(O)NCC(=O)B(O)O, 110.0, 110.9
- CC(=O)OC(C)(C)CC(N)=O: C=C(O)OC(C)(C)CC(N)=O, 111.2, 114.8
- CC(=O)OC(C)(C)CC(N)=O: CC(=O)OC(C)(C)CC(=N)O, 52.2, 54.1
- CC(=O)OC(C)(C)CC(N)=O: C=C(O)OC(C)(C)CC(=N)O, 172.3, 174.9
- CC(=O)OC(C)(C)CC(N)=O: C=C(O)OC(C)(C)C=C(N)O, 207.8, 210.1
- O=C(O)CCOC(=O)OC[SiH3]: O=C(OC[SiH3])OCC=C(O)O, 103.0, 102.2
- N#CCOC(=O)CCN: N#CCOC(O)=CCN, 90.5, 93.9
- C#CCNC(=O)NCO: C#CCNC(O)=NCO, 65.2, 66.4
- C#CCNC(=O)NCO: C#CCN=C(O)NCO, 59.6, 62.6
- N#Cc1cccc(C(=O)OCC(=O)O)c1: N#Cc1cccc(C(=O)OC=C(O)O)c1, 104.1, 105.0